Tautomeric equilibria, calculated (gas phase, 298.15 K, machine-learned potential, ±0.5 kcal/mol):

tautomer A	tautomer B	ΔH (A to B) (kcal/mol)	ΔG (A to B) (kcal/mol)
CCN1CC(C#N)CC1=O	CCN1CC(C#N)C=C1O	26.7	26.9
CCN1CC(C(=O)O)CC1=O	CCN1CC(=C(O)O)CC1=O	24.0	23.3
CCN1CC(C(=O)O)CC1=O	CCN1CC(C(=O)O)C=C1O	27.1	27.5
CCN1CC(C(=O)O)CC1=O	CCN1CC(=C(O)O)C=C1O	49.7	49.4
CCN1CC(C(=O)OC)CC1=O	CCN1CC(C(=O)OC)C=C1O	27.4	27.7
CCN1CC(C(=O)OC)CC1=O	CCN1CC(=C(O)OC)C=C1O	51.3	51.0
CCN1CC(C(=O)OC)CC1=O	CCN1CC(=C(O)OC)CC1=O	26.4	25.8
CCN1CC(C(C)C)CC1=O	CCN1CC(C(C)C)C=C1O	28.6	29.0
CCN1CC(C(F)(F)F)CC1=O	CCN1CC(C(F)(F)F)C=C1O	26.6	26.8
CCN1CC(C)CC1=O	CCN1CC(C)C=C1O	28.1	28.4